**Enthalpies of homolysis, computed (isolated molecules, 298.15 K, machine-learned potential, ±1.9 kJ/mol)**

nitrocyclopentane (O=[N+]([O-])C1CCCC1):

bond	radicals formed	enthalpy of homolysis (kJ/mol)
C-N	O=[N+][O-] + [CH]1CCCC1	254
C-H	O=[N+]([O-])[C]1CCCC1 + hydrogen atom ([H])	384
C-H	O=[N+]([O-])C1[CH]CCC1 + hydrogen atom ([H])	405
C-H	O=[N+]([O-])C1C[CH]CC1 + hydrogen atom ([H])	408

OB(O)C1CCC(F)C1:

bond	radicals formed	enthalpy of homolysis (kJ/mol)
C-H	OB(O)[C]1CCC(F)C1 + hydrogen atom ([H])	384
C-H	OB(O)C1[CH]C(F)CC1 + hydrogen atom ([H])	410
C-H	OB(O)C1[CH]CC(F)C1 + hydrogen atom ([H])	414
C-B	O[B]O + FC1C[CH]CC1	419
C-H	OB(O)C1C[CH]C(F)C1 + hydrogen atom ([H])	422
C-H	OB(O)C1CC[C](F)C1 + hydrogen atom ([H])	432
C-F	OB(O)C1C[CH]CC1 + fluorine atom ([F])	481
O-H	[O]B(O)C1CCC(F)C1 + hydrogen atom ([H])	484
B-O	hydroxyl radical ([OH]) + O[B]C1CCC(F)C1	631

dihydroxyborylcyclopentane (OB(O)C1CCCC1):

bond	radicals formed	enthalpy of homolysis (kJ/mol)
C-H	OB(O)[C]1CCCC1 + hydrogen atom ([H])	366
C-H	OB(O)C1[CH]CCC1 + hydrogen atom ([H])	397
C-H	OB(O)C1C[CH]CC1 + hydrogen atom ([H])	402
C-B	O[B]O + [CH]1CCCC1	407
O-H	[O]B(O)C1CCCC1 + hydrogen atom ([H])	472
B-O	hydroxyl radical ([OH]) + O[B]C1CCCC1	620

OC1CCC(C2CC2)C1:

bond	radicals formed	enthalpy of homolysis (kJ/mol)
C-O	hydroxyl radical ([OH]) + [CH]1CCC(C2CC2)C1	390
C-H	OC1CC[C](C2CC2)C1 + hydrogen atom ([H])	390
C-H	O[C]1CCC(C2CC2)C1 + hydrogen atom ([H])	394
C-C	OC1C[CH]CC1 + [CH]1CC1	399
C-H	OC1C[CH]C(C2CC2)C1 + hydrogen atom ([H])	405
C-H	OC1[CH]CC(C2CC2)C1 + hydrogen atom ([H])	405
C-H	OC1[CH]C(C2CC2)CC1 + hydrogen atom ([H])	407
O-H	[O]C1CCC(C2CC2)C1 + hydrogen atom ([H])	436
C-H	OC1CCC([C]2CC2)C1 + hydrogen atom ([H])	444
C-H	OC1CCC(C2[CH]C2)C1 + hydrogen atom ([H])	455

OC1CCC(F)C1:

bond	radicals formed	enthalpy of homolysis (kJ/mol)
C-O	hydroxyl radical ([OH]) + FC1C[CH]CC1	391
C-H	O[C]1CCC(F)C1 + hydrogen atom ([H])	395
C-H	OC1[CH]CC(F)C1 + hydrogen atom ([H])	407
C-H	OC1C[CH]C(F)C1 + hydrogen atom ([H])	408
C-H	OC1CC[C](F)C1 + hydrogen atom ([H])	414
C-H	OC1[CH]C(F)CC1 + hydrogen atom ([H])	416
O-H	[O]C1CCC(F)C1 + hydrogen atom ([H])	440
C-F	OC1C[CH]CC1 + fluorine atom ([F])	474

OCC1CCC(S)C1:

bond	radicals formed	enthalpy of homolysis (kJ/mol)
C-S	OCC1C[CH]CC1 + sulfanyl radical ([SH])	302
C-C	[CH2]O + SC1C[CH]CC1	350
S-H	OCC1CCC([S])C1 + hydrogen atom ([H])	365
C-H	OCC1CC[C](S)C1 + hydrogen atom ([H])	383
C-O	hydroxyl radical ([OH]) + [CH2]C1CCC(S)C1	396
C-H	OCC1[CH]C(S)CC1 + hydrogen atom ([H])	396
C-H	O[CH]C1CCC(S)C1 + hydrogen atom ([H])	399
C-H	OC[C]1CCC(S)C1 + hydrogen atom ([H])	400
C-H	OCC1C[CH]C(S)C1 + hydrogen atom ([H])	403
C-H	OCC1[CH]CC(S)C1 + hydrogen atom ([H])	404
O-H	[O]CC1CCC(S)C1 + hydrogen atom ([H])	438